## Bond lengths and angles (calculated, isolated molecules, atoms numbered as in the SMILES, hydrogens last)

### O=C[C@@H](CF)C[N+](=O)[O-]

bond: length (Å)
O1=C2: 1.204
C2-C3: 1.513
C3-C4: 1.514
C4-F5: 1.387
C3-C6: 1.512
C6-N7: 1.498
N7=O8: 1.223
N7-O9: 1.218
C2-H10: 1.104
C3-H11: 1.094
C4-H12: 1.088
C4-H13: 1.090
C6-H14: 1.087
C6-H15: 1.085

angle: value (degrees)
O1-C2-C3: 124.0
C2-C3-C4: 110.1
C2-C3-C6: 110.0
C4-C3-C6: 113.2
C3-C4-F5: 109.0
C3-C6-N7: 111.8
C6-N7-O8: 118.1
C6-N7-O9: 116.6
O8-N7-O9: 125.2

### C#C[C@@]1(SC)[C@@H](CC)O[C@@]2(F)SCC[C@@H]12

bond: length (Å)
C1#C2: 1.206
C2-C3: 1.459
C3-S4: 1.823
S4-C5: 1.799
C3-C6: 1.548
C6-C7: 1.507
C7-C8: 1.522
C6-O9: 1.431
O9-C10: 1.381
C10-F11: 1.381
C10-S12: 1.803
S12-C13: 1.811
C13-C14: 1.527
C14-C15: 1.529
C15-C3: 1.555
C15-C10: 1.549
C1-H16: 1.062
C5-H17: 1.087
C5-H18: 1.088
C5-H19: 1.088
C6-H20: 1.097
C7-H21: 1.090
C7-H22: 1.092
C8-H23: 1.088
C8-H24: 1.088
C8-H25: 1.090
C13-H26: 1.088
C13-H27: 1.087
C14-H28: 1.090
C14-H29: 1.089
C15-H30: 1.088

angle: value (degrees)
C1-C2-C3: 178.0
C2-C3-S4: 109.7
C2-C3-C6: 111.8
C2-C3-C15: 113.2
S4-C3-C6: 107.3
S4-C3-C15: 113.1
C6-C3-C15: 101.3
C3-S4-C5: 100.3
C3-C6-C7: 117.3
C3-C6-O9: 103.0
C7-C6-O9: 109.4
C6-C7-C8: 111.8
C6-O9-C10: 107.3
O9-C10-F11: 108.4

### COC(=O)CS(N)(=O)=O

bond: length (Å)
C1-O2: 1.437
O2-C3: 1.328
C3=O4: 1.208
C3-C5: 1.508
C5-S6: 1.789
S6-N7: 1.625
S6=O8: 1.423
S6=O9: 1.424
C1-H10: 1.086
C1-H11: 1.083
C1-H12: 1.086
C5-H13: 1.088
C5-H14: 1.086
N7-H15: 1.009
N7-H16: 1.013

angle: value (degrees)
C1-O2-C3: 114.6
O2-C3-O4: 124.4
O2-C3-C5: 111.6
O4-C3-C5: 124.0
C3-C5-S6: 110.4
C5-S6-N7: 106.5
C5-S6-O8: 105.8
C5-S6-O9: 106.7
N7-S6-O8: 107.7
N7-S6-O9: 106.9
O8-S6-O9: 122.3

### N#C[C@@H](Cl)CN

bond: length (Å)
N1#C2: 1.156
C2-C3: 1.461
C3-Cl4: 1.787
C3-C5: 1.537
C5-N6: 1.441
C3-H7: 1.088
C5-H8: 1.091
C5-H9: 1.089
N6-H10: 1.012
N6-H11: 1.011

angle: value (degrees)
N1-C2-C3: 176.6
C2-C3-Cl4: 109.1
C2-C3-C5: 110.9
Cl4-C3-C5: 110.5
C3-C5-N6: 116.2

### c1ccc(-c2ccnc(-c3ccncc3)n2)cc1

bond: length (Å)
C1:C2: 1.391
C2:C3: 1.388
C3:C4: 1.396
C4-C5: 1.478
C5:C6: 1.395
C6:C7: 1.384
C7:N8: 1.333
N8:C9: 1.337
C9-C10: 1.483
C10:C11: 1.392
C11:C12: 1.388
C12:N13: 1.336
N13:C14: 1.336
C14:C15: 1.389
C9:N16: 1.335
C4:C17: 1.396
C17:C18: 1.389
C18:C1: 1.390
N16:C5: 1.337
C15:C10: 1.392
C1-H19: 1.081
C2-H20: 1.081
C3-H21: 1.080
C6-H22: 1.079
C7-H23: 1.082
C11-H24: 1.079
C12-H25: 1.082
C14-H26: 1.082
C15-H27: 1.079
C17-H28: 1.081
C18-H29: 1.081

angle: value (degrees)
C2-C1-C18: 119.8
C1-C2-C3: 120.2
C2-C3-C4: 120.3
C3-C4-C5: 119.6
C3-C4-C17: 119.2
C5-C4-C17: 121.2
C4-C5-C6: 122.4
C4-C5-N16: 117.1
C6-C5-N16: 120.5
C5-C6-C7: 117.1
C6-C7-N8: 122.9
C7-N8-C9: 115.8
N8-C9-C10: 117.0
N8-C9-N16: 126.1

### COCc1ccc(-c2ccc(OC)cc2)o1

bond: length (Å)
C1-O2: 1.411
O2-C3: 1.413
C3-C4: 1.485
C4:C5: 1.358
C5:C6: 1.429
C6:C7: 1.364
C7-C8: 1.455
C8:C9: 1.392
C9:C10: 1.394
C10:C11: 1.391
C11-O12: 1.359
O12-C13: 1.414
C11:C14: 1.398
C14:C15: 1.380
C7:O16: 1.363
O16:C4: 1.363
C15:C8: 1.402
C1-H17: 1.086
C1-H18: 1.092
C1-H19: 1.095
C3-H20: 1.089
C3-H21: 1.096
C5-H22: 1.076
C6-H23: 1.075
C9-H24: 1.080
C10-H25: 1.079
C13-H26: 1.091
C13-H27: 1.085
C13-H28: 1.091
C14-H29: 1.080
C15-H30: 1.081

angle: value (degrees)
C1-O2-C3: 112.5
O2-C3-C4: 113.9
C3-C4-C5: 133.1
C3-C4-O16: 117.0
C5-C4-O16: 109.9
C4-C5-C6: 106.5
C5-C6-C7: 106.3
C6-C7-C8: 133.3
C6-C7-O16: 109.7
C8-C7-O16: 117.0
C7-C8-C9: 121.2
C7-C8-C15: 120.4
C9-C8-C15: 118.4
C8-C9-C10: 121.2